Enthalpies of homolysis of CC(c1cnccn1)C1CCCCOC1Nc1cnccn1 (calculated, gas phase, 298.15 K, some bonds left out, machine-learned potential, ±0.03 eV)

bond: radicals formed; enthalpy of homolysis (eV)
C-C: [CH3] (methyl radical) + [CH](c1cnccn1)C1CCCCOC1Nc1cnccn1; 3.449
C-C: C[CH]c1cnccn1 + [CH]1CCCCOC1Nc1cnccn1; 3.201
C-N: CC(c1cnccn1)C1[CH]OCCCC1 + [NH]c1cnccn1; 3.485
C-N: CC(c1cnccn1)C1CCCCOC1[NH] + [c]1cnccn1; 4.515
C-H: [CH2]C(c1cnccn1)C1CCCCOC1Nc1cnccn1 + [H] (hydrogen atom); 4.386
C-H: C[C](c1cnccn1)C1CCCCOC1Nc1cnccn1 + [H] (hydrogen atom); 3.640
C-H: CC(c1[c]nccn1)C1CCCCOC1Nc1cnccn1 + [H] (hydrogen atom); 4.613
C-H: CC(c1cn[c]cn1)C1CCCCOC1Nc1cnccn1 + [H] (hydrogen atom); 4.675
C-H: CC(c1cnc[c]n1)C1CCCCOC1Nc1cnccn1 + [H] (hydrogen atom); 4.650
C-H: CC([C]1CCCCOC1Nc1cnccn1)c1cnccn1 + [H] (hydrogen atom); 4.183
C-H: CC(c1cnccn1)C1[CH]CCCOC1Nc1cnccn1 + [H] (hydrogen atom); 4.298
C-H: CC(c1cnccn1)C1C[CH]CCOC1Nc1cnccn1 + [H] (hydrogen atom); 4.271
C-H: CC(c1cnccn1)C1CC[CH]COC1Nc1cnccn1 + [H] (hydrogen atom); 4.319
C-H: CC(c1cnccn1)C1CCC[CH]OC1Nc1cnccn1 + [H] (hydrogen atom); 4.255
C-H: CC(c1cnccn1)C1CCCCO[C]1Nc1cnccn1 + [H] (hydrogen atom); 4.014
N-H: CC(c1cnccn1)C1CCCCOC1[N]c1cnccn1 + [H] (hydrogen atom); 4.142
C-H: CC(c1cnccn1)C1CCCCOC1Nc1[c]nccn1 + [H] (hydrogen atom); 4.605
C-H: CC(c1cnccn1)C1CCCCOC1Nc1cn[c]cn1 + [H] (hydrogen atom); 4.725
C-H: CC(c1cnccn1)C1CCCCOC1Nc1cnc[c]n1 + [H] (hydrogen atom); 4.650